**Conformers (calculated, gas phase, atoms numbered as in the SMILES, hydrogens last, ±0.4 kJ/mol)**

**FC(F)Cn1ccnc1**

conformer,shape,energy above the lowest (kJ/mol)
1,F1-C2-C4-N5 -68°; C2-C4-N5-C6 76°,0.0
2,F1-C2-C4-N5 58°; C2-C4-N5-C6 82°,3.9

**CC[C@@H]1C[C@@H](C(=O)Nc2nncs2)[C@@]1(C(=O)O)[N+](=O)[O-]**

conformer,shape,energy above the lowest (kJ/mol)
1,C1-C2-C3-C4 -69°; C4-C5-C6-O7 43°; C5-C6-N8-C9 -179°; C6-N8-C9-N10 179°; C5-C14-C15-O16 -19°,0.0
2,C1-C2-C3-C4 -75°; C4-C5-C6-O7 6°; C5-C6-N8-C9 -175°; C6-N8-C9-N10 177°; C5-C14-C15-O16 5°,3.9
3,C1-C2-C3-C4 -177°; C4-C5-C6-O7 10°; C5-C6-N8-C9 -174°; C6-N8-C9-N10 177°; C5-C14-C15-O16 -7°,9.1